**Computed conformers (isolated molecules, atoms numbered as in the SMILES, hydrogens last, from a machine-learned potential, ±0.004 eV)**

CC#CC/C=C/c1ccc(OC)cc1:

| conformer | shape | relative energy (eV) |
| --- | --- | --- |
| 1 | C3-C4-C5-C6 1°; C5-C6-C7-C8 -171°; C9-C10-O11-C12 0° | 0.000 |
| 2 | C3-C4-C5-C6 -1°; C5-C6-C7-C8 -10°; C9-C10-O11-C12 -180° | 0.000 |
| 3 | C3-C4-C5-C6 0°; C5-C6-C7-C8 -167°; C9-C10-O11-C12 -179° | 0.009 |
| 4 | C3-C4-C5-C6 -123°; C5-C6-C7-C8 -175°; C9-C10-O11-C12 0° | 0.025 |
| 5 | C3-C4-C5-C6 -124°; C5-C6-C7-C8 10°; C9-C10-O11-C12 0° | 0.034 |

CC#CC/C=C\c1ccc(OC)cc1:

| conformer | shape | relative energy (eV) |
| --- | --- | --- |
| 1 | C3-C4-C5-C6 101°; C5-C6-C7-C8 -37°; C9-C10-O11-C12 0° | 0.000 |
| 2 | C3-C4-C5-C6 101°; C5-C6-C7-C8 -38°; C9-C10-O11-C12 1° | 0.000 |
| 3 | C3-C4-C5-C6 -102°; C5-C6-C7-C8 -144°; C9-C10-O11-C12 179° | 0.001 |
| 4 | C3-C4-C5-C6 101°; C5-C6-C7-C8 -37°; C9-C10-O11-C12 -179° | 0.004 |
| 5 | C3-C4-C5-C6 -102°; C5-C6-C7-C8 37°; C9-C10-O11-C12 179° | 0.004 |

CC(=O)/C=C/CC(C)C:

| conformer | shape | relative energy (eV) |
| --- | --- | --- |
| 1 | C1-C2-C4-C5 0°; C4-C5-C6-C7 120°; C5-C6-C7-C8 174° | 0.000 |
| 2 | C1-C2-C4-C5 -177°; C4-C5-C6-C7 -118°; C5-C6-C7-C8 -171° | 0.021 |
| 3 | C1-C2-C4-C5 1°; C4-C5-C6-C7 -115°; C5-C6-C7-C8 62° | 0.030 |
| 4 | C1-C2-C4-C5 -179°; C4-C5-C6-C7 -111°; C5-C6-C7-C8 177° | 0.040 |
| 5 | C1-C2-C4-C5 -2°; C4-C5-C6-C7 -12°; C5-C6-C7-C8 169° | 0.046 |

CC(=O)/C=C/CC(F)(F)F:

| conformer | shape | relative energy (eV) |
| --- | --- | --- |
| 1 | C1-C2-C4-C5 1°; C4-C5-C6-C7 123°; C5-C6-C7-F8 59° | 0.000 |
| 2 | C1-C2-C4-C5 -178°; C4-C5-C6-C7 -123°; C5-C6-C7-F8 61° | 0.025 |
| 3 | C1-C2-C4-C5 178°; C4-C5-C6-C7 -2°; C5-C6-C7-F8 61° | 0.050 |
| 4 | C1-C2-C4-C5 0°; C4-C5-C6-C7 0°; C5-C6-C7-F8 -61° | 0.073 |

17
CC(=O)/C=C/CC(F)(F)F conformer 1, 0.000 eV
C 0.55 2.64 0.25
C 0.38 1.93 -1.07
O 0.61 2.49 -2.13
C -0.07 0.52 -1.08
C -0.36 -0.18 0.02
C -0.83 -1.60 -0.02
C 0.05 -2.51 0.80
F 0.10 -2.13 2.08
F 1.30 -2.53 0.35
F -0.41 -3.77 0.78
H -0.40 2.69 0.78
H 0.91 3.65 0.06
H 1.27 2.11 0.88
H -0.15 0.08 -2.06
H -0.27 0.28 1.00
H -0.85 -1.99 -1.03
H -1.84 -1.68 0.41

17
CC(=O)/C=C/CC(F)(F)F conformer 2, 0.025 eV
C 0.08 3.18 -0.36
C 0.47 1.79 -0.80
O 1.32 1.59 -1.64
C -0.26 0.67 -0.15
C 0.02 -0.60 -0.43
C -0.68 -1.76 0.18
C 0.26 -2.70 0.88
F 0.91 -2.10 1.88
F 1.19 -3.19 0.04
F -0.39 -3.75 1.40
H -0.98 3.34 -0.56
H 0.23 3.28 0.71
H 0.67 3.92 -0.89
H -1.03 0.92 0.58
H 0.80 -0.80 -1.16
H -1.19 -2.35 -0.58
H -1.42 -1.44 0.91

17
CC(=O)/C=C/CC(F)(F)F conformer 3, 0.050 eV
C 0.11 2.82 -1.05
C -0.35 1.96 0.10
O -0.93 2.41 1.06
C -0.06 0.50 -0.03
C -0.41 -0.34 0.95
C -0.20 -1.82 1.01
C 0.44 -2.45 -0.19
F 1.66 -1.97 -0.44
F -0.29 -2.27 -1.31
F 0.56 -3.77 -0.01
H 1.18 2.71 -1.18
H -0.37 2.49 -1.97
H -0.14 3.86 -0.85
H 0.43 0.16 -0.93
H -0.89 0.10 1.82
H 0.42 -2.07 1.87
H -1.16 -2.32 1.16

17
CC(=O)/C=C/CC(F)(F)F conformer 4, 0.073 eV
C 2.67 0.79 0.36
C 1.83 0.49 -0.85
O 2.29 0.58 -1.97
C 0.41 0.09 -0.68
C -0.17 -0.03 0.51
C -1.59 -0.43 0.80
C -2.45 -0.72 -0.40
F -2.58 0.33 -1.21
F -3.69 -1.07 -0.00
F -1.98 -1.73 -1.13
H 2.24 1.61 0.94
H 3.67 1.06 0.04
H 2.73 -0.08 1.02
H -0.11 -0.10 -1.61
H 0.41 0.17 1.40
H -2.09 0.36 1.36
H -1.60 -1.32 1.42

CC(=O)/C=C/CC1CCC1:

| conformer | shape | relative energy (eV) |
| --- | --- | --- |
| 1 | C1-C2-C4-C5 0°; C4-C5-C6-C7 -115°; C5-C6-C7-C8 69° | 0.000 |
| 2 | C1-C2-C4-C5 -178°; C4-C5-C6-C7 -111°; C5-C6-C7-C8 174° | 0.023 |
| 3 | C1-C2-C4-C5 1°; C4-C5-C6-C7 117°; C5-C6-C7-C8 -74° | 0.027 |
| 4 | C1-C2-C4-C5 178°; C4-C5-C6-C7 1°; C5-C6-C7-C8 175° | 0.034 |
| 5 | C1-C2-C4-C5 1°; C4-C5-C6-C7 -114°; C5-C6-C7-C8 54° | 0.039 |

CC(=O)/C=C\CCC(=O)O:

| conformer | shape | relative energy (eV) |
| --- | --- | --- |
| 1 | C1-C2-C4-C5 167°; C4-C5-C6-C7 84°; C5-C6-C7-C8 63°; C6-C7-C8-O9 5°; C7-C8-O10-H20 -179° | 0.000 |
| 2 | C1-C2-C4-C5 164°; C4-C5-C6-C7 86°; C5-C6-C7-C8 65°; C6-C7-C8-O9 3°; C7-C8-O10-H20 -179° | 0.000 |
| 3 | C1-C2-C4-C5 164°; C4-C5-C6-C7 85°; C5-C6-C7-C8 176°; C6-C7-C8-O9 -4°; C7-C8-O10-H20 180° | 0.039 |
| 4 | C1-C2-C4-C5 166°; C4-C5-C6-C7 81°; C5-C6-C7-C8 -156°; C6-C7-C8-O9 -110°; C7-C8-O10-H20 0°; hydrogen bond O10-H···O3 1.89 Å | 0.073 |
| 5 | C1-C2-C4-C5 -5°; C4-C5-C6-C7 -119°; C5-C6-C7-C8 73°; C6-C7-C8-O9 26°; C7-C8-O10-H20 -178° | 0.109 |